**Conformers, computed (isolated molecules, atoms numbered as in the SMILES, hydrogens last, machine-learned potential, ±0.1 kcal/mol)**

CCc1ccccc1[N+](=O)[O-]:

conformer	shape	energy above the lowest (kcal/mol)
1	C1-C2-C3-C4 -85°; C7-C8-N9-O10 -33°	0.00
2	C1-C2-C3-C4 -109°; C7-C8-N9-O10 -144°	0.36
3	C1-C2-C3-C4 15°; C7-C8-N9-O10 144°	1.01

N#CC[C@H](O)C[N+](=O)[O-]:

conformer	shape	energy above the lowest (kcal/mol)
1	C2-C3-C4-O5 -177°; C3-C4-O5-H13 174°; C3-C4-C6-N7 -176°; C4-C6-N7-O8 -10°; hydrogen bond O5-H···O8 2.12 Å	0.00
2	C2-C3-C4-O5 -174°; C3-C4-O5-H13 -74°; C3-C4-C6-N7 57°; C4-C6-N7-O8 34°; hydrogen bond O5-H···O8 2.04 Å	0.56
3	C2-C3-C4-O5 68°; C3-C4-O5-H13 -180°; C3-C4-C6-N7 -169°; C4-C6-N7-O8 -28°; hydrogen bond O5-H···O8 2.07 Å	0.74
4	C2-C3-C4-O5 -59°; C3-C4-O5-H13 65°; C3-C4-C6-N7 -59°; C4-C6-N7-O8 -71°	1.94
5	C2-C3-C4-O5 57°; C3-C4-O5-H13 -54°; C3-C4-C6-N7 -66°; C4-C6-N7-O8 96°	1.98

15
N#CC[C@H](O)C[N+](=O)[O-] conformer 1, 0.00 kcal/mol
N 2.096 2.435 -0.639
C 1.662 1.687 0.128
C 1.075 0.721 1.053
C -0.251 0.168 0.535
O -0.716 -0.689 1.549
C -0.037 -0.565 -0.775
N -1.326 -1.035 -1.376
O -2.345 -0.959 -0.697
O -1.270 -1.480 -2.504
H 0.894 1.200 2.013
H 1.775 -0.097 1.218
H -0.946 0.995 0.371
H -1.597 -0.974 1.285
H 0.429 0.057 -1.534
H 0.557 -1.465 -0.627

15
N#CC[C@H](O)C[N+](=O)[O-] conformer 2, 0.56 kcal/mol
N -1.798 2.527 0.200
C -1.261 1.620 0.674
C -0.588 0.434 1.198
C -0.560 -0.700 0.161
O -0.026 -1.868 0.725
C 0.122 -0.302 -1.140
N 1.528 0.170 -0.936
O 2.180 -0.361 -0.037
O 1.947 1.033 -1.679
H 0.426 0.696 1.500
H -1.116 0.076 2.079
H -1.589 -0.937 -0.110
H 0.924 -1.728 0.808
H 0.200 -1.168 -1.794
H -0.391 0.507 -1.649

15
N#CC[C@H](O)C[N+](=O)[O-] conformer 3, 0.74 kcal/mol
N -1.514 2.706 -0.679
C -1.600 1.614 -0.312
C -1.667 0.213 0.106
C -0.296 -0.340 0.483
O 0.092 0.312 1.664
C 0.692 -0.120 -0.650
N 1.966 -0.873 -0.427
O 2.305 -1.094 0.731
O 2.598 -1.201 -1.412
H -2.316 0.132 0.976
H -2.103 -0.371 -0.703
H -0.409 -1.416 0.651
H 0.960 -0.034 1.900
H 0.318 -0.458 -1.612
H 0.974 0.930 -0.715

15
N#CC[C@H](O)C[N+](=O)[O-] conformer 4, 1.94 kcal/mol
N 3.230 1.293 0.034
C 2.083 1.207 -0.084
C 0.648 0.977 -0.233
C 0.342 -0.494 0.071
O 1.048 -1.357 -0.790
C -1.119 -0.826 -0.188
N -1.980 0.040 0.663
O -1.982 -0.192 1.861
O -2.589 0.947 0.115
H 0.105 1.639 0.443
H 0.354 1.213 -1.256
H 0.574 -0.700 1.118
H 1.990 -1.258 -0.625
H -1.386 -0.636 -1.221
H -1.318 -1.855 0.093

CO/N=C/C=C/S:

conformer	shape	energy above the lowest (kcal/mol)
1	C1-O2-N3-C4 -180°; N3-C4-C5-C6 -180°; C5-C6-S7-H14 0°	0.00
2	C1-O2-N3-C4 180°; N3-C4-C5-C6 180°; C5-C6-S7-H14 179°	0.37
3	C1-O2-N3-C4 180°; N3-C4-C5-C6 0°; C5-C6-S7-H14 0°	2.91
4	C1-O2-N3-C4 -180°; N3-C4-C5-C6 1°; C5-C6-S7-H14 -180°	3.13

14
CO/N=C/C=C/S conformer 1, 0.00 kcal/mol
C 2.868 1.365 -0.206
O 1.688 1.132 0.546
N 0.842 0.324 -0.208
C -0.243 0.090 0.434
C -1.262 -0.734 -0.172
C -2.416 -0.998 0.459
S -3.740 -1.970 -0.126
H 3.494 1.997 0.417
H 2.634 1.874 -1.140
H 3.380 0.427 -0.419
H -0.398 0.508 1.426
H -1.053 -1.131 -1.157
H -2.606 -0.590 1.444
H -3.187 -2.293 -1.300

14
CO/N=C/C=C/S conformer 2, 0.37 kcal/mol
C 2.267 -1.783 -1.532
O 1.598 -0.554 -1.300
N 0.613 -0.769 -0.340
C -0.016 0.321 -0.093
C -1.081 0.322 0.881
C -1.760 1.442 1.173
S -3.057 1.482 2.343
H 2.741 -2.141 -0.619
H 3.021 -1.569 -2.284
H 1.573 -2.535 -1.904
H 0.250 1.241 -0.609
H -1.309 -0.618 1.366
H -1.521 2.375 0.681
H -3.317 2.786 2.236

14
CO/N=C/C=C/S conformer 3, 2.91 kcal/mol
C -2.883 -0.524 -0.608
O -1.975 -0.491 0.481
N -0.717 -0.150 -0.008
C 0.137 -0.103 0.946
C 1.535 0.227 0.702
C 2.036 0.507 -0.511
S 3.685 0.903 -0.898
H -2.574 -1.263 -1.345
H -2.955 0.456 -1.080
H -3.842 -0.802 -0.181
H -0.183 -0.317 1.962
H 2.180 0.234 1.571
H 1.388 0.501 -1.378
H 4.168 0.821 0.348

14
CO/N=C/C=C/S conformer 4, 3.13 kcal/mol
C 1.531 -2.450 -0.503
O 1.792 -1.089 -0.203
N 0.575 -0.424 -0.085
C 0.764 0.815 0.182
C -0.354 1.732 0.357
C -1.641 1.366 0.273
S -2.949 2.503 0.492
H 2.505 -2.924 -0.581
H 0.995 -2.541 -1.447
H 0.952 -2.915 0.294
H 1.777 1.195 0.279
H -0.097 2.763 0.567
H -1.907 0.340 0.065
H -3.942 1.630 0.309

CO/N=C/C=C\S:

conformer	shape	energy above the lowest (kcal/mol)
1	C1-O2-N3-C4 -180°; N3-C4-C5-C6 0°; C5-C6-S7-H14 0°	0.00
2	C1-O2-N3-C4 -180°; N3-C4-C5-C6 -180°; C5-C6-S7-H14 179°	0.85
3	C1-O2-N3-C4 180°; N3-C4-C5-C6 -1°; C5-C6-S7-H14 -179°	1.33
4	C1-O2-N3-C4 178°; N3-C4-C5-C6 178°; C5-C6-S7-H14 -2°	1.39

14
CO/N=C/C=C\S conformer 1, 0.00 kcal/mol
C -1.883 0.391 -1.869
O -0.470 0.373 -1.748
N -0.145 0.083 -0.426
C 1.132 0.066 -0.272
C 1.777 -0.202 0.996
C 1.211 -0.464 2.192
S -0.463 -0.575 2.619
H -2.085 0.636 -2.907
H -2.314 1.150 -1.217
H -2.303 -0.584 -1.627
H 1.761 0.265 -1.135
H 2.858 -0.184 0.967
H 1.861 -0.637 3.039
H -0.938 -0.320 1.388

14
CO/N=C/C=C\S conformer 2, 0.85 kcal/mol
C -1.716 2.399 1.257
O -0.671 1.439 1.263
N -0.720 0.729 0.071
C 0.206 -0.160 0.037
C 0.318 -1.007 -1.128
C 1.244 -1.968 -1.274
S 2.468 -2.338 -0.074
H -1.596 3.090 0.424
H -1.630 2.931 2.199
H -2.686 1.909 1.190
H 0.888 -0.269 0.877
H -0.399 -0.845 -1.920
H 1.267 -2.568 -2.172
H 3.027 -3.342 -0.750

14
CO/N=C/C=C\S conformer 3, 1.33 kcal/mol
C 2.631 -0.734 0.377
O 1.925 0.138 -0.492
N 0.576 0.072 -0.167
C -0.115 0.851 -0.918
C -1.551 0.936 -0.759
C -2.296 0.242 0.122
S -1.686 -0.918 1.270
H 2.290 -1.761 0.248
H 3.676 -0.649 0.092
H 2.499 -0.431 1.414
H 0.379 1.449 -1.679
H -2.068 1.622 -1.415
H -3.364 0.396 0.141
H -2.896 -1.214 1.764

14
CO/N=C/C=C\S conformer 4, 1.39 kcal/mol
C 1.808 2.440 -0.413
O 0.749 1.556 -0.749
N 0.724 0.526 0.182
C -0.255 -0.271 -0.057
C -0.439 -1.419 0.797
C -1.425 -2.328 0.703
S -2.764 -2.434 -0.412
H 1.814 3.197 -1.191
H 2.759 1.910 -0.399
H 1.630 2.902 0.556
H -0.913 -0.066 -0.897
H 0.294 -1.546 1.581
H -1.445 -3.150 1.405
H -2.536 -1.316 -1.105

O=C(C/C=N\O)C(=O)c1n[nH]nc1Br:

conformer	shape	energy above the lowest (kcal/mol)
1	O1-C2-C3-C4 -151°; C2-C3-C4-N5 48°; C4-N5-O6-H18 -177°; O1-C2-C7-O8 -139°; C2-C7-C9-N10 20°	0.00
2	O1-C2-C3-C4 -69°; C2-C3-C4-N5 -54°; C4-N5-O6-H18 174°; O1-C2-C7-O8 -141°; C2-C7-C9-N10 24°	0.27
3	O1-C2-C3-C4 150°; C2-C3-C4-N5 -45°; C4-N5-O6-H18 177°; O1-C2-C7-O8 144°; C2-C7-C9-N10 152°	0.62
4	O1-C2-C3-C4 -74°; C2-C3-C4-N5 -58°; C4-N5-O6-H18 175°; O1-C2-C7-O8 -141°; C2-C7-C9-N10 -152°	0.79
5	O1-C2-C3-C4 127°; C2-C3-C4-N5 85°; C4-N5-O6-H18 -179°; O1-C2-C7-O8 -86°; C2-C7-C9-N10 1°	1.27

19
O=C(C/C=N\O)C(=O)c1n[nH]nc1Br conformer 1, 0.00 kcal/mol
O -2.076 0.312 -0.862
C -1.425 -0.114 0.057
C -1.934 -0.151 1.487
C -0.878 -0.043 2.543
N 0.053 0.828 2.559
O -0.043 1.648 1.419
C -0.103 -0.839 -0.200
O 0.151 -1.826 0.458
C 0.769 -0.366 -1.284
N 0.672 0.864 -1.804
N 1.628 0.888 -2.700
N 2.360 -0.211 -2.840
C 1.829 -1.026 -1.937
Br 2.471 -2.745 -1.705
H -2.474 -1.089 1.614
H -2.650 0.666 1.572
H -0.867 -0.723 3.382
H 0.719 2.225 1.506
H 1.799 1.702 -3.265

19
O=C(C/C=N\O)C(=O)c1n[nH]nc1Br conformer 2, 0.27 kcal/mol
O 1.275 0.660 -1.455
C 0.982 0.806 -0.295
C 2.012 1.004 0.802
C 2.800 -0.252 1.031
N 2.286 -1.391 1.283
O 0.885 -1.287 1.308
C -0.487 0.932 0.117
O -0.794 1.719 0.985
C -1.488 0.151 -0.627
N -1.183 -0.966 -1.297
N -2.340 -1.356 -1.776
N -3.398 -0.603 -1.500
C -2.875 0.365 -0.758
Br -3.923 1.740 -0.099
H 2.681 1.803 0.489
H 1.507 1.303 1.721
H 3.880 -0.243 1.001
H 0.605 -2.199 1.405
H -2.425 -2.186 -2.336

19
O=C(C/C=N\O)C(=O)c1n[nH]nc1Br conformer 3, 0.62 kcal/mol
O 0.699 1.991 -0.465
C 0.844 0.816 -0.690
C 2.180 0.195 -1.044
C 2.365 -1.230 -0.618
N 2.061 -1.701 0.527
O 1.485 -0.689 1.318
C -0.378 -0.088 -0.817
O -0.349 -0.984 -1.629
C -1.593 0.231 -0.036
N -2.784 -0.155 -0.512
N -3.626 0.240 0.410
N -3.120 0.847 1.474
C -1.819 0.859 1.208
Br -0.641 1.579 2.445
H 2.941 0.832 -0.592
H 2.291 0.259 -2.127
H 2.805 -1.950 -1.293
H 1.254 -1.148 2.129
H -4.616 0.096 0.314

19
O=C(C/C=N\O)C(=O)c1n[nH]nc1Br conformer 4, 0.79 kcal/mol
O -0.277 2.006 -0.129
C -0.020 1.040 -0.806
C -0.663 0.776 -2.153
C -2.081 0.312 -1.977
N -2.430 -0.720 -1.315
O -1.297 -1.352 -0.778
C 1.080 0.082 -0.356
O 1.822 -0.394 -1.182
C 1.272 -0.127 1.097
N 2.486 -0.464 1.551
N 2.303 -0.599 2.842
N 1.078 -0.398 3.305
C 0.400 -0.088 2.206
Br -1.421 0.240 2.311
H -0.651 1.705 -2.717
H -0.085 0.019 -2.682
H -2.899 0.854 -2.428
H -1.678 -2.056 -0.247
H 3.061 -0.836 3.458

C[C@H]1CCC[C@H]1NO:

conformer	shape	energy above the lowest (kcal/mol)
1	C5-C6-N7-O8 -75°; C6-N7-O8-H21 125°	0.00
2	C5-C6-N7-O8 173°; C6-N7-O8-H21 125°	0.20
3	C5-C6-N7-O8 -168°; C6-N7-O8-H21 -126°	0.40
4	C5-C6-N7-O8 -160°; C6-N7-O8-H21 -124°	0.56
5	C5-C6-N7-O8 -58°; C6-N7-O8-H21 -125°	1.28